**Calculated reaction enthalpies from bond strengths (gas phase, 298.15 K, bond dissociation enthalpies in kJ/mol, from a machine-learned potential, ±2 kJ/mol)**

CC(=O)Oc1ccc2nc(Br)[nH]c2c1 + hydrogen sulfide, S -> methanethiol, CS + O=COc1ccc2nc(Br)[nH]c2c1; broken C-C in CC(=O)Oc1ccc2nc(Br)[nH]c2c1 390.7, S-H in hydrogen sulfide, S 380.5; formed C-S in methanethiol, CS 311.1, C-H in O=COc1ccc2nc(Br)[nH]c2c1 409.4; ΔH 771.2 - 720.5 = 50.7 kJ/mol

C=CCOC=CC1CC1 + hydrogen bromide, Br -> C=CCBr + OC=CC1CC1; broken C-O in C=CCOC=CC1CC1 182.3, Br-H in hydrogen bromide, Br 364.7; formed C-Br in C=CCBr 234.9, O-H in OC=CC1CC1 334.1; ΔH 547.0 - 569.0 = -22.0 kJ/mol

C=CCC(O)C#N + water, O -> C=CCC(O)O + hydrogen cyanide, C#N; broken C-C in C=CCC(O)C#N 474.7, O-H in water, O 496.4; formed C-O in C=CCC(O)O 417.9, C-H in hydrogen cyanide, C#N 528.3; ΔH 971.1 - 946.2 = 24.9 kJ/mol

C=C(C)c1ccc(NC(C)=O)cc1 + hydrogen peroxide, OO -> C=C(C)O + CC(=O)Nc1ccc(O)cc1; broken C-C in C=C(C)c1ccc(NC(C)=O)cc1 475.0, O-O in hydrogen peroxide, OO 209.5; formed C-O in C=C(C)O 458.8, C-O in CC(=O)Nc1ccc(O)cc1 465.8; ΔH 684.5 - 924.6 = -240.1 kJ/mol